A distorted molecule, computed positions (Å) and forces (eV/Å, ±0.009). Atoms in the order of the SMILES, hydrogens last

## CN(/C=C\CCO)CC(F)F

Energy above the relaxed shape: 4.349 eV

C1: at (1.160, 0.983, 0.600); force (-0.676, 1.484, 0.093)
N2: at (-0.261, 1.154, -0.115); force (6.455, -3.977, 5.513)
C3: at (-1.096, 0.245, 0.251); force (-5.321, -5.451, 1.122)
C4: at (-1.208, -0.974, 1.038); force (0.332, 3.992, -2.123)
C5: at (-0.210, -1.712, 1.778); force (7.975, 5.709, -10.276)
C6: at (0.417, -2.743, 0.827); force (-1.800, -2.265, 0.229)
O7: at (1.000, -2.281, -0.397); force (-2.584, 0.571, 0.404)
C8: at (-0.495, 2.138, -0.937); force (3.133, 6.877, -1.961)
C9: at (0.037, 1.932, -2.389); force (-0.207, 1.954, 2.534)
F10: at (1.353, 1.824, -2.474); force (1.282, -1.007, 0.343)
F11: at (-0.210, 3.067, -3.055); force (-1.113, 0.232, -0.908)
H12: at (1.545, -0.045, 0.391); force (-0.150, 1.071, -0.472)
H13: at (1.040, 0.954, 1.802); force (0.011, 0.808, -2.843)
H14: at (1.815, 1.878, 0.161); force (-1.220, -2.244, 1.330)
H15: at (-2.022, 0.462, -0.298); force (-0.275, -0.495, 0.435)
H16: at (-2.099, -1.553, 0.994); force (-1.125, 0.453, -0.535)
H17: at (-0.478, -2.009, 2.575); force (-3.759, -4.626, 10.243)
H18: at (0.687, -1.000, 2.024); force (-1.515, -1.207, -0.177)
H19: at (-0.337, -3.604, 0.725); force (0.008, 1.433, -1.000)
H20: at (1.084, -3.399, 1.288); force (2.194, -0.120, 1.056)
H21: at (0.190, -1.897, -0.846); force (1.559, -0.401, 0.418)
H22: at (0.182, 3.073, -0.374); force (-2.077, -1.668, -2.270)
H23: at (-1.508, 2.469, -1.073); force (-0.652, -0.056, 0.388)
H24: at (-0.463, 1.063, -2.705); force (-0.474, -1.065, -1.544)